## Calculated enthalpies of homolysis (gas phase, 298.15 K, some bonds left out, ±0.02 eV)

### CC(=O)NC1C=CNC=C1

bond: radicals formed, enthalpy of homolysis (eV)
C-H: CC(=O)NC1[C]=CNC=C1 + [H] (hydrogen atom), 4.941
C-H: CC(=O)NC1C=[C]NC=C1 + [H] (hydrogen atom), 4.864
N-H: CC(=O)[N]C1C=CNC=C1 + [H] (hydrogen atom), 4.721
C-H: [CH2]C(=O)NC1C=CNC=C1 + [H] (hydrogen atom), 4.266
C-N: C[C]=O (acetyl radical) + [NH]C1C=CNC=C1, 4.226
C-C: [CH3] (methyl radical) + O=[C]NC1C=CNC=C1, 3.772
N-H: CC(=O)NC1C=C[N]C=C1 + [H] (hydrogen atom), 3.670
C-H: CC(=O)N[C]1C=CNC=C1 + [H] (hydrogen atom), 3.255
C-N: CC([NH])=O + [CH]1C=CNC=C1, 3.043

### CC(C)C1C=CNC=C1

C-H: CC(C)C1[C]=CNC=C1 + [H] (hydrogen atom), 4.876
C-H: CC(C)C1C=[C]NC=C1 + [H] (hydrogen atom), 4.819
C-H: [CH2]C(C)C1C=CNC=C1 + [H] (hydrogen atom), 4.396
C-H: C[C](C)C1C=CNC=C1 + [H] (hydrogen atom), 4.197
C-C: [CH3] (methyl radical) + C[CH]C1C=CNC=C1, 3.838
N-H: CC(C)C1C=C[N]C=C1 + [H] (hydrogen atom), 3.521
C-H: CC(C)[C]1C=CNC=C1 + [H] (hydrogen atom), 3.161
C-C: C[CH]C (isopropyl radical) + [CH]1C=CNC=C1, 2.593

### CC1C=CNC=C1

C-H: CC1[C]=CNC=C1 + [H] (hydrogen atom), 4.898
C-H: CC1C=[C]NC=C1 + [H] (hydrogen atom), 4.832
C-H: [CH2]C1C=CNC=C1 + [H] (hydrogen atom), 4.423
N-H: CC1C=C[N]C=C1 + [H] (hydrogen atom), 3.512
C-H: C[C]1C=CNC=C1 + [H] (hydrogen atom), 3.118
C-C: [CH3] (methyl radical) + [CH]1C=CNC=C1, 2.664

### CCC1C=CNC=C1

C-H: CCC1[C]=CNC=C1 + [H] (hydrogen atom), 4.894
C-H: CCC1C=[C]NC=C1 + [H] (hydrogen atom), 4.834
C-H: [CH2]CC1C=CNC=C1 + [H] (hydrogen atom), 4.392
C-H: C[CH]C1C=CNC=C1 + [H] (hydrogen atom), 4.290
C-C: [CH3] (methyl radical) + [CH2]C1C=CNC=C1, 3.916
N-H: CCC1C=C[N]C=C1 + [H] (hydrogen atom), 3.518
C-H: CC[C]1C=CNC=C1 + [H] (hydrogen atom), 3.131
C-C: [CH2]C (ethyl radical) + [CH]1C=CNC=C1, 2.636

### COC(=O)C1C=CNC=C1

C-H: COC(=O)C1[C]=CNC=C1 + [H] (hydrogen atom), 4.947
C-H: COC(=O)C1C=[C]NC=C1 + [H] (hydrogen atom), 4.844
C-H: [CH2]OC(=O)C1C=CNC=C1 + [H] (hydrogen atom), 4.305
C-O: C[O] (methoxy radical) + O=[C]C1C=CNC=C1, 4.275
N-H: COC(=O)C1C=C[N]C=C1 + [H] (hydrogen atom), 3.571
C-C: CO[C]=O + [CH]1C=CNC=C1, 2.784
C-H: COC(=O)[C]1C=CNC=C1 + [H] (hydrogen atom), 2.692

### COC1C=CNC=C1

C-H: COC1[C]=CNC=C1 + [H] (hydrogen atom), 4.934
C-H: COC1C=[C]NC=C1 + [H] (hydrogen atom), 4.857
C-H: [CH2]OC1C=CNC=C1 + [H] (hydrogen atom), 4.151
N-H: COC1C=C[N]C=C1 + [H] (hydrogen atom), 3.746
C-O: [CH3] (methyl radical) + [O]C1C=CNC=C1, 3.671
C-H: CO[C]1C=CNC=C1 + [H] (hydrogen atom), 3.368
C-O: C[O] (methoxy radical) + [CH]1C=CNC=C1, 2.671

### COCC1C=CNC=C1

C-H: COCC1[C]=CNC=C1 + [H] (hydrogen atom), 4.905
C-H: COCC1C=[C]NC=C1 + [H] (hydrogen atom), 4.860
C-H: [CH2]OCC1C=CNC=C1 + [H] (hydrogen atom), 4.169
C-H: CO[CH]C1C=CNC=C1 + [H] (hydrogen atom), 4.133
C-O: C[O] (methoxy radical) + [CH2]C1C=CNC=C1, 3.759
C-O: [CH3] (methyl radical) + [O]CC1C=CNC=C1, 3.608
N-H: COCC1C=C[N]C=C1 + [H] (hydrogen atom), 3.527
C-H: COC[C]1C=CNC=C1 + [H] (hydrogen atom), 3.105
C-C: [CH2]OC + [CH]1C=CNC=C1, 2.545

### COc1ccc(C2C=CNC=C2)cc1

C-H: COc1ccc(C2[C]=CNC=C2)cc1 + [H] (hydrogen atom), 4.915
C-H: COc1c[c]c(C2C=CNC=C2)cc1 + [H] (hydrogen atom), 4.878
C-H: COc1ccc(C2C=[C]NC=C2)cc1 + [H] (hydrogen atom), 4.869
C-H: COc1[c]cc(C2C=CNC=C2)cc1 + [H] (hydrogen atom), 4.860
C-O: C[O] (methoxy radical) + [c]1ccc(C2C=CNC=C2)cc1, 4.403
C-H: [CH2]Oc1ccc(C2C=CNC=C2)cc1 + [H] (hydrogen atom), 4.221
N-H: COc1ccc(C2C=C[N]C=C2)cc1 + [H] (hydrogen atom), 3.536
C-C: COc1cc[c]cc1 + [CH]1C=CNC=C1, 3.284
C-H: COc1ccc([C]2C=CNC=C2)cc1 + [H] (hydrogen atom), 2.891
C-O: [CH3] (methyl radical) + [O]c1ccc(C2C=CNC=C2)cc1, 2.735